# Computed proton affinities (gas phase, 298.15 K, ±0.5 kcal/mol)

## COCC=NCC=O

{"ion_formed": "COCC=[NH+]CC=O", "atom": "N", "proton_affinity_kcal_per_mol": 226.0}

## COCC=NCCN

{"ion_formed": "COCC=[NH+]CCN", "atom": "N", "proton_affinity_kcal_per_mol": 235.2}
{"ion_formed": "COCC=NCC[NH3+]", "atom": "N", "proton_affinity_kcal_per_mol": 228.6}

## COCC=NCF

{"ion_formed": "COCC=[NH+]CF", "atom": "N", "proton_affinity_kcal_per_mol": 218.8}

## COCC=NCN

{"ion_formed": "COCC=[NH+]CN", "atom": "N", "proton_affinity_kcal_per_mol": 232.9}
{"ion_formed": "COCC=NC[NH3+]", "atom": "N", "proton_affinity_kcal_per_mol": 218.1}

## COCC=NCO

{"ion_formed": "COCC=[NH+]CO", "atom": "N", "proton_affinity_kcal_per_mol": 227.5}

## COCC=NCOC

{"ion_formed": "COCC=[NH+]COC", "atom": "N", "proton_affinity_kcal_per_mol": 229.2}
{"ion_formed": "COCC=NC[OH+]C", "atom": "O", "proton_affinity_kcal_per_mol": 205.2}

## COCC=NCOC(C)=O

{"ion_formed": "COCC=[NH+]COC(C)=O", "atom": "N", "proton_affinity_kcal_per_mol": 227.6}
{"ion_formed": "C[OH+]CC=NCOC(C)=O", "atom": "O", "proton_affinity_kcal_per_mol": 203.6}

## COCC=NC[N+](=O)[O-]

{"ion_formed": "COCC=[NH+]C[N+](=O)[O-]", "atom": "N", "proton_affinity_kcal_per_mol": 214.5}

## COCC=NCc1ccccc1

{"ion_formed": "COCC=[NH+]Cc1ccccc1", "atom": "N", "proton_affinity_kcal_per_mol": 233.8}

## COCN=CCBr

{"ion_formed": "COC[NH+]=CCBr", "atom": "N", "proton_affinity_kcal_per_mol": 219.8}
{"ion_formed": "C[OH+]CN=CCBr", "atom": "O", "proton_affinity_kcal_per_mol": 192.9}

## COCN=CCC#N

{"ion_formed": "COC[NH+]=CCC#N", "atom": "N", "proton_affinity_kcal_per_mol": 214.3}
{"ion_formed": "COCN=CCC#[NH+]", "atom": "N", "proton_affinity_kcal_per_mol": 194.2}
{"ion_formed": "C[OH+]CN=CCC#N", "atom": "O", "proton_affinity_kcal_per_mol": 190.6}

## COCN=CCC(C)(C)C

{"ion_formed": "COC[NH+]=CCC(C)(C)C", "atom": "N", "proton_affinity_kcal_per_mol": 227.3}
{"ion_formed": "C[OH+]CN=CCC(C)(C)C", "atom": "O", "proton_affinity_kcal_per_mol": 198.5}